Computed electron affinities of radicals (isolated molecules, 298.15 K, ±0.5 kcal/mol)

radical: anion, electron affinity (kcal/mol)
COC1=CC=C(C2CC2)[N]1: COc1ccc(C2CC2)[n-]1, 35.7
COC1=CC=C(C)[N]1: COc1ccc(C)[n-]1, 36.7
COC1=CC=C(C(C)C)[N]1: COc1ccc(C(C)C)[n-]1, 39.0